Reaction thermochemistry, computed (gas phase, 298.15 K, ±0.4 to 1.2 kcal/mol)

reaction: ΔH (kcal/mol); ΔG (kcal/mol)
- NCC([SiH3])=S + methane (C) = CC([SiH3])=S + methylamine (CN): 5.9; 4.0
- NCC([SiH3])=S + chlorine (ClCl) = NC(Cl)C([SiH3])=S + hydrogen chloride (Cl): -33.3; -32.0
- COC(=O)OCOC(C)=O + chlorine (ClCl) = CC(=O)OCOC(=O)OCCl + hydrogen chloride (Cl): -27.8; -26.8
- COC(=O)OCOC(C)=O + chlorine (ClCl) = COC(=O)OCOC(=O)CCl + hydrogen chloride (Cl): -22.0; -21.0
- COC(=O)OCOC(C)=O + methane (C) = ethane (CC) + COC(=O)OCOC=O: 11.1; 10.8
- COC(=O)OCOC(C)=O + water (O) = CC(=O)OCO + COC(=O)O: -1.9; -2.9
- COC(=O)OCOC(C)=O + water (O) = CC(=O)OCOC(=O)O + methanol (CO): 4.9; 3.7
- CC(C)c1cccnc1Br + chlorine (ClCl) = CC(C)(Cl)c1cccnc1Br + hydrogen chloride (Cl): -26.5; -25.5
- CC(C)c1cccnc1Br + chlorine (ClCl) = CC(C)c1ccc(Cl)nc1Br + hydrogen chloride (Cl): -30.0; -29.6
- CC(C)c1cccnc1Br + methane (C) = ethane (CC) + CCc1cccnc1Br: 3.3; 2.1
- CC(C)c1cccnc1Br + chlorine (ClCl) = CC(C)c1c(Cl)ccnc1Br + hydrogen chloride (Cl): -25.7; -25.3
- CC(C)c1cccnc1Br + nitric acid (O[N+](=O)[O-]) = CC(C)c1cc([N+](=O)[O-])cnc1Br + water (O): -28.0; -26.6
- CC(C)c1cccnc1Br + nitric acid (O[N+](=O)[O-]) = CC(C)c1ccc([N+](=O)[O-])nc1Br + water (O): -27.8; -26.5
- CC(C)c1cccnc1Br + hydrogen chloride (Cl) = CC(C)c1cccnc1Cl + hydrogen bromide (Br): 1.1; 0.9
- CC(C)c1cccnc1Br + chlorine (ClCl) = CC(CCl)c1cccnc1Br + hydrogen chloride (Cl): -28.8; -28.0
- CSc1cc2cccc([N+](=O)[O-])c2[nH]1 + chlorine (ClCl) = CSc1cc2ccc(Cl)c([N+](=O)[O-])c2[nH]1 + hydrogen chloride (Cl): -21.2; -20.8
- CSc1cc2cccc([N+](=O)[O-])c2[nH]1 + chlorine (ClCl) = O=[N+]([O-])c1cccc2cc(SCCl)[nH]c12 + hydrogen chloride (Cl): -26.9; -26.0
- CSc1cc2cccc([N+](=O)[O-])c2[nH]1 + chlorine (ClCl) = CSc1cc2cc(Cl)cc([N+](=O)[O-])c2[nH]1 + hydrogen chloride (Cl): -27.9; -27.5
- CSc1cc2cccc([N+](=O)[O-])c2[nH]1 + 3 hydrogen ([H][H]) = CSc1cc2cccc(N)c2[nH]1 + 2 water (O): -104.9; -102.5
- CSc1cc2cccc([N+](=O)[O-])c2[nH]1 + nitric acid (O[N+](=O)[O-]) = CSc1[nH]c2c([N+](=O)[O-])cccc2c1[N+](=O)[O-] + water (O): -27.9; -26.3
- CSc1cc2cccc([N+](=O)[O-])c2[nH]1 + nitric acid (O[N+](=O)[O-]) = CSc1cc2c([N+](=O)[O-])ccc([N+](=O)[O-])c2[nH]1 + water (O): -29.2; -27.8
- CSc1cc2cccc([N+](=O)[O-])c2[nH]1 + hydrogen peroxide (OO) = CS(=O)c1cc2cccc([N+](=O)[O-])c2[nH]1 + water (O): -48.4; -47.0
- CCN1CC(S(C)(=O)=O)CC1=O + methane (C) = ethane (CC) + CN1CC(S(C)(=O)=O)CC1=O: 4.4; 3.3
- CCN1CC(S(C)(=O)=O)CC1=O + chlorine (ClCl) = CCN1CC(S(=O)(=O)CCl)CC1=O + hydrogen chloride (Cl): -22.4; -22.0
- CCN1CC(S(C)(=O)=O)CC1=O + chlorine (ClCl) = CC(Cl)N1CC(S(C)(=O)=O)CC1=O + hydrogen chloride (Cl): -32.2; -31.1
- OCc1cccc(OCF)c1 + chlorine (ClCl) = OC(Cl)c1cccc(OCF)c1 + hydrogen chloride (Cl): -32.9; -32.1
- OCc1cccc(OCF)c1 + chlorine (ClCl) = OCc1cc(OCF)ccc1Cl + hydrogen chloride (Cl): -29.4; -28.4
- OCc1cccc(OCF)c1 + chlorine (ClCl) = OCc1cccc(OC(F)Cl)c1 + hydrogen chloride (Cl): -29.0; -28.6
- OCc1cccc(OCF)c1 + nitric acid (O[N+](=O)[O-]) = O=[N+]([O-])c1c(CO)cccc1OCF + water (O): -25.7; -23.6
- OCc1cccc(OCF)c1 + chlorine (ClCl) = OCc1cccc(OCF)c1Cl + hydrogen chloride (Cl): -27.7; -26.7
- OCc1cccc(OCF)c1 + nitric acid (O[N+](=O)[O-]) = O=[N+]([O-])c1ccc(OCF)cc1CO + water (O): -30.1; -27.8
- OCc1cccc(OCF)c1 + methane (C) = methanol (CO) + Cc1cccc(OCF)c1: 4.5; 2.1
- OCc1cccc(OCF)c1 = O=Cc1cccc(OCF)c1 + hydrogen ([H][H]): 14.2; 5.8
- Fc1nnc(Oc2nncc3noc(F)c23)s1 + chlorine (ClCl) = Fc1nnc(Oc2nnc(Cl)c3noc(F)c23)s1 + hydrogen chloride (Cl): -27.1; -26.5
- Fc1nnc(Oc2nncc3noc(F)c23)s1 + nitric acid (O[N+](=O)[O-]) = O=[N+]([O-])c1nnc(Oc2nnc(F)s2)c2c(F)onc12 + water (O): -16.8; -15.7
- CCc1c(C(=O)C(=O)c2nnc(C#N)[nH]2)ncc2nnncc12 + water (O) = CCc1c(C(=O)C(=O)c2nnc(C(N)=O)[nH]2)ncc2nnncc12: -29.0; -17.5
- CCc1c(C(=O)C(=O)c2nnc(C#N)[nH]2)ncc2nnncc12 + water (O) = CCc1c(C(O)(O)C(=O)c2nnc(C#N)[nH]2)ncc2nnncc12: -12.2; 0.4
- CCc1c(C(=O)C(=O)c2nnc(C#N)[nH]2)ncc2nnncc12 + chlorine (ClCl) = N#Cc1nnc(C(=O)C(=O)c2ncc3nnncc3c2CCCl)[nH]1 + hydrogen chloride (Cl): -28.5; -27.5
- CCc1c(C(=O)C(=O)c2nnc(C#N)[nH]2)ncc2nnncc12 + hydrogen cyanide (C#N) = CCc1c(C(O)(C#N)C(=O)c2nnc(C#N)[nH]2)ncc2nnncc12: -12.7; -0.4
- CCc1c(C(=O)C(=O)c2nnc(C#N)[nH]2)ncc2nnncc12 + chlorine (ClCl) = CCc1c(C(=O)C(=O)c2nnc(C#N)[nH]2)nc(Cl)c2nnncc12 + hydrogen chloride (Cl): -27.8; -27.1
- CCc1c(C(=O)C(=O)c2nnc(C#N)[nH]2)ncc2nnncc12 + hydroxylamine (NO) = CCc1c(C(=NO)C(=O)c2nnc(C#N)[nH]2)ncc2nnncc12 + water (O): -13.4; -11.3
- CCc1c(C(=O)C(=O)c2nnc(C#N)[nH]2)ncc2nnncc12 + hydrogen cyanide (C#N) = CCc1c(C(=O)C(O)(C#N)c2nnc(C#N)[nH]2)ncc2nnncc12: -12.4; -0.6
- CCc1c(C(=O)C(=O)c2nnc(C#N)[nH]2)ncc2nnncc12 + methanol (CO) = CCc1c(C(O)(OC)C(=O)c2nnc(C#N)[nH]2)ncc2nnncc12: -13.7; 0.2